Reaction enthalpies from bond strengths, computed (isolated molecules, 298.15 K, bond dissociation enthalpies in kcal/mol, ±0.5 kcal/mol):

OC1CCCCC1S + chloromethane, CCl -> methanethiol, CS + OC1CCCCC1Cl
Broken: S-C in OC1CCCCC1S 77.6, C-Cl in chloromethane, CCl 83.6
Formed: S-C in methanethiol, CS 74.4, C-Cl in OC1CCCCC1Cl 88.1
ΔH = 161.2 - 162.5 = -1.3 kcal/mol

C1CC(C2CO2)N=N1 + chloromethane, CCl -> CC1CCN=N1 + chlorooxirane, ClC1CO1
Broken: C-C in C1CC(C2CO2)N=N1 82.3, C-Cl in chloromethane, CCl 83.6
Formed: C-C in CC1CCN=N1 76.9, C-Cl in chlorooxirane, ClC1CO1 89.2
ΔH = 165.9 - 166.1 = -0.2 kcal/mol